Electron affinities of radicals, calculated (gas phase, 298.15 K, machine-learned potential, ±1.9 kJ/mol)

radical: anion; electron affinity (kJ/mol)
- C=Cc1cc(C[O])no1: C=Cc1cc(C[O-])no1; 227.5
- C=Cc1cc([S])on1: C=Cc1cc([S-])on1; 279.4
- [C]#Cc1ccno1: [C-]#Cc1ccno1; 356.7